**Enthalpies of isomers (calculated, gas phase, 298.15 K, ±0.02 eV)**

C3H5N3O2S

| isomer | ΔH relative to the lowest isomer listed (eV) |
| --- | --- |
| N#C[C@](N)(S)C[N+](=O)[O-] | 1.443 |
| CS(=O)(=O)n1ccnn1 | 0.000 |

C12H12

| isomer | ΔH relative to the lowest isomer listed (eV) |
| --- | --- |
| C=CC[C@H]1C=C1c1ccccc1 | 3.470 |
| C#CCc1ccc(C2CC2)cc1 | 3.128 |
| C#C[C@H]1C[C@@H]1c1ccc(C)cc1 | 2.998 |
| C=C[C@H](C#CC)c1ccccc1 | 2.782 |
| C#CCCc1cccc(C=C)c1 | 2.736 |
| C=CCC=C=Cc1ccccc1 | 2.706 |
| C#CC/C=C/c1cccc(C)c1 | 2.665 |
| C#C/C=C\Cc1ccc(C)cc1 | 2.643 |
| C#Cc1cccc(/C=C/CC)c1 | 2.598 |
| C=C/C=C/C=C/c1ccccc1 | 1.818 |
| C1=CC(Cc2ccccc2)C=C1 | 1.455 |
| Cc1ccc2cc(C)ccc2c1 | 0.000 |